**Computed electron affinities of radicals (isolated molecules, 298.15 K, machine-learned potential, ±0.02 eV)**

radical: anion; electron affinity (eV)
CCN1CCC(C=O)[CH]C1=O: CCN1CCC(C=O)[CH-]C1=O; 1.833
CCN1CC[C](C=O)CC1=O: CCN1CC[C-](C=O)CC1=O; 1.983
CC(=O)[CH]CCCCC(C)=O: CC(=O)[CH-]CCCCC(C)=O; 2.126
[CH2]C(=O)CCCCCC(C)=O: [CH2-]C(=O)CCCCCC(C)=O; 2.243